Calculated enthalpies of homolysis of CN(C)C1CC(O)OC1=O (isolated molecules, 298.15 K, ±0.5 kcal/mol)

bond: radicals formed; enthalpy of homolysis (kcal/mol)
C-N: [CH3] + C[N]C1CC(O)OC1=O; 77.1
C-N: C[N]C + O=C1[CH]CC(O)O1; 74.5
C-O: CN(C)C1C[CH]OC1=O + [OH]; 102.0
C-H: [CH2]N(C)C1CC(O)OC1=O + [H]; 94.5
C-H: CN(C)[C]1CC(O)OC1=O + [H]; 81.2
C-H: CN(C)C1[CH]C(O)OC1=O + [H]; 102.3
C-H: CN(C)C1C[C](O)OC1=O + [H]; 98.7
O-H: CN(C)C1CC([O])OC1=O + [H]; 108.5